Geometry and vibrations, calculated (gas phase, Å, at the energy minimum)

O=C1OC[C@H](F)[C@H]1[C@H]1CO1, C6H7FO3

Harmonic vibrations (cm^-1): 69, 85, 156, 174, 190, 328, 362, 401, 520, 572, 659, 714, 775, 816, 877, 896, 909, 978, 995, 1036, 1076, 1109, 1118, 1140, 1166, 1183, 1207, 1247, 1264, 1275, 1314, 1350, 1376, 1420, 1440, 1508, 1540, 1852, 3086, 3105, 3118, 3134, 3152, 3158, 3214
Zero-point energy: 341 kJ/mol
Entropy at 298.15 K (vibrations below 60 cm^-1 counted as 60): 385.9 J/(mol K)
Rotational constants (GHz): 1.765, 1.282, 0.975

17
C6H7FO3
O 0.99 -2.45 -1.09
C 0.89 -1.27 -0.94
O 1.07 -0.39 -1.95
C 0.77 0.94 -1.51
C 0.81 0.91 0.01
F 2.10 1.20 0.44
C 0.50 -0.54 0.33
C -0.95 -0.81 0.65
C -1.74 0.05 1.52
O -1.90 0.10 0.10
H 1.51 1.62 -1.91
H -0.23 1.21 -1.86
H 0.14 1.64 0.46
H 1.13 -0.90 1.15
H -1.23 -1.86 0.56
H -2.58 -0.37 2.06
H -1.28 0.92 1.97

O=C1OC[C@H](F)[C@H]1[C@@H]1CO1, C6H7FO3

Harmonic vibrations (cm^-1): 68, 84, 156, 190, 205, 328, 370, 417, 504, 541, 678, 730, 783, 808, 878, 901, 919, 961, 1000, 1048, 1076, 1099, 1116, 1134, 1174, 1182, 1203, 1244, 1273, 1285, 1301, 1362, 1382, 1419, 1437, 1503, 1538, 1848, 3084, 3107, 3111, 3129, 3134, 3160, 3235
Zero-point energy: 342 kJ/mol
Entropy at 298.15 K (vibrations below 60 cm^-1 counted as 60): 384.1 J/(mol K)
Rotational constants (GHz): 2.036, 1.226, 1.022

17
C6H7FO3
O -1.33 -0.25 -2.08
C -0.93 0.28 -1.08
O -1.75 0.93 -0.22
C -1.02 1.35 0.94
C 0.44 1.39 0.52
F 0.72 2.62 -0.05
C 0.50 0.32 -0.56
C 0.93 -1.01 0.01
C 0.31 -2.28 -0.36
O -0.00 -1.63 0.89
H -1.17 0.62 1.74
H -1.38 2.33 1.23
H 1.13 1.23 1.34
H 1.17 0.61 -1.37
H 1.96 -1.03 0.37
H 0.89 -3.19 -0.25
H -0.49 -2.29 -1.08

O=C1OC[C@H](F)[C@@H]1[C@H]1CO1, C6H7FO3

Harmonic vibrations (cm^-1): 78, 91, 164, 196, 206, 322, 391, 433, 478, 547, 656, 684, 735, 798, 878, 897, 925, 971, 1036, 1082, 1102, 1108, 1123, 1155, 1175, 1183, 1205, 1236, 1263, 1298, 1331, 1369, 1375, 1424, 1434, 1525, 1535, 1852, 3084, 3091, 3111, 3128, 3162, 3162, 3231
Zero-point energy: 342 kJ/mol
Entropy at 298.15 K (vibrations below 60 cm^-1 counted as 60): 381.6 J/(mol K)
Rotational constants (GHz): 1.767, 1.496, 1.019

17
C6H7FO3
O -1.14 -0.77 -2.07
C -0.86 -0.03 -1.18
O -0.68 1.30 -1.36
C -0.26 1.92 -0.13
C -0.78 0.99 0.95
F -0.03 1.10 2.10
C -0.68 -0.38 0.29
C 0.67 -1.01 0.52
C 1.33 -1.85 -0.48
O 1.74 -0.49 -0.26
H 0.82 1.96 -0.10
H -0.69 2.91 -0.10
H -1.81 1.22 1.22
H -1.46 -1.07 0.60
H 0.92 -1.17 1.57
H 0.84 -2.03 -1.42
H 2.05 -2.59 -0.15

O=C1OC[C@H](F)[C@@H]1[C@@H]1CO1, C6H7FO3

Harmonic vibrations (cm^-1): 54, 79, 152, 186, 191, 302, 372, 405, 478, 569, 627, 728, 797, 847, 853, 881, 922, 959, 997, 1012, 1092, 1097, 1142, 1152, 1167, 1177, 1210, 1242, 1264, 1289, 1299, 1342, 1380, 1409, 1467, 1510, 1539, 1858, 3051, 3070, 3122, 3129, 3153, 3172, 3221
Zero-point energy: 341 kJ/mol
Entropy at 298.15 K (vibrations below 60 cm^-1 counted as 60): 388.5 J/(mol K)
Rotational constants (GHz): 2.075, 1.173, 0.855

17
C6H7FO3
O -1.38 1.70 1.06
C -0.37 1.36 0.52
O 0.58 2.23 0.09
C 1.66 1.53 -0.52
C 1.12 0.15 -0.88
F 0.48 0.23 -2.11
C 0.09 -0.06 0.21
C -1.03 -1.01 -0.11
C -1.69 -1.75 0.95
O -0.73 -2.39 0.10
H 2.49 1.45 0.18
H 1.97 2.08 -1.41
H 1.88 -0.62 -0.94
H 0.60 -0.43 1.11
H -1.57 -0.80 -1.03
H -1.38 -1.60 1.97
H -2.71 -2.08 0.80